# Conformers (calculated, gas phase, atoms numbered as in the SMILES, hydrogens last, machine-learned potential, ±0.004 eV)

## CC(=O)NC[C@](C)(CP(C)C)c1ccccc1[C@H](F)CO

conformer: shape | ΔE (eV)
1: C1-C2-N4-C5 -175°; C2-N4-C5-C6 -130°; N4-C5-C6-C7 -57°; C5-C6-C8-P9 -64°; C6-C8-P9-C10 171° | 0.000
2: C1-C2-N4-C5 -177°; C2-N4-C5-C6 108°; N4-C5-C6-C7 -57°; C5-C6-C8-P9 68°; C6-C8-P9-C10 -169° | 0.072
3: C1-C2-N4-C5 -174°; C2-N4-C5-C6 -101°; N4-C5-C6-C7 54°; C5-C6-C8-P9 27°; C6-C8-P9-C10 -174° | 0.094
4: C1-C2-N4-C5 177°; C2-N4-C5-C6 -87°; N4-C5-C6-C7 -42°; C5-C6-C8-P9 -176°; C6-C8-P9-C10 -169°; hydrogen bond O21-H···O3 1.75 Å | 0.114
5: C1-C2-N4-C5 179°; C2-N4-C5-C6 107°; N4-C5-C6-C7 -72°; C5-C6-C8-P9 45°; C6-C8-P9-C10 -94° | 0.144

## CC(=O)NC[C@](C)(CP(C)C)c1ccccc1[C@@H](F)CO

1: C1-C2-N4-C5 -178°; C2-N4-C5-C6 96°; N4-C5-C6-C7 72°; C5-C6-C8-P9 179°; C6-C8-P9-C10 -104° | 0.000
2: C1-C2-N4-C5 -175°; C2-N4-C5-C6 -129°; N4-C5-C6-C7 -50°; C5-C6-C8-P9 74°; C6-C8-P9-C10 -168° | 0.059
3: C1-C2-N4-C5 178°; C2-N4-C5-C6 -121°; N4-C5-C6-C7 55°; C5-C6-C8-P9 80°; C6-C8-P9-C10 88° | 0.094
4: C1-C2-N4-C5 174°; C2-N4-C5-C6 -100°; N4-C5-C6-C7 43°; C5-C6-C8-P9 56°; C6-C8-P9-C10 -163° | 0.104
5: C1-C2-N4-C5 -178°; C2-N4-C5-C6 -105°; N4-C5-C6-C7 58°; C5-C6-C8-P9 179°; C6-C8-P9-C10 88° | 0.141

## COC(Cc1ccc(N)cc1)(OC)N(C)C

1: C1-O2-C3-C4 179°; O2-C3-C4-C5 -174°; C3-C4-C5-C6 -62°; C7-C8-N9-H24 -27°; O2-C3-O12-C13 -54° | 0.000
2: C1-O2-C3-C4 -75°; O2-C3-C4-C5 57°; C3-C4-C5-C6 72°; C7-C8-N9-H24 -156°; O2-C3-O12-C13 60° | 0.052
3: C1-O2-C3-C4 -177°; O2-C3-C4-C5 171°; C3-C4-C5-C6 -116°; C7-C8-N9-H24 -27°; O2-C3-O12-C13 -58° | 0.105

## CC(C)(C)[C@H]1CCN(N)C1

1: C1-C2-C5-C6 174°; C7-N8-N9-H25 163° | 0.000
2: C1-C2-C5-C6 -57°; C7-N8-N9-H25 37° | 0.005
3: C1-C2-C5-C6 65°; C7-N8-N9-H25 -83° | 0.103
4: C1-C2-C5-C6 64°; C7-N8-N9-H25 86° | 0.104

## CN(/C=C\C=O)C[Si](C)(C)C

1: C1-N2-C3-C4 172°; C3-C4-C5-O6 -5°; C1-N2-C7-Si8 -76°; N2-C7-Si8-C9 -152° | 0.000
2: C1-N2-C3-C4 -18°; C3-C4-C5-O6 -9°; C1-N2-C7-Si8 80°; N2-C7-Si8-C9 168° | 0.023
3: C1-N2-C3-C4 -176°; C3-C4-C5-O6 9°; C1-N2-C7-Si8 -90°; N2-C7-Si8-C9 -61° | 0.036
4: C1-N2-C3-C4 4°; C3-C4-C5-O6 -180°; C1-N2-C7-Si8 -83°; N2-C7-Si8-C9 -179° | 0.107
5: C1-N2-C3-C4 -173°; C3-C4-C5-O6 -179°; C1-N2-C7-Si8 -99°; N2-C7-Si8-C9 67° | 0.115

## N#C[C@H]1CC[C@H](c2ccc(N)cc2)C1=O

1: C5-C6-C7-C8 0°; C9-C10-N11-H24 -156° | 0.000
2: C5-C6-C7-C8 0°; C9-C10-N11-H24 157° | 0.004
3: C5-C6-C7-C8 175°; C9-C10-N11-H24 27° | 0.019
4: C5-C6-C7-C8 -119°; C9-C10-N11-H24 157° | 0.046